# Reaction energies (computed, gas phase, 298.15 K, from a machine-learned potential, ±0.03 eV)

reaction: ΔH (eV); Gibbs energy of reaction (eV)
O=Cc1c[nH]cc1NO + nitric acid, O[N+](=O)[O-] → O=Cc1c(NO)c[nH]c1[N+](=O)[O-] + water, O: -1.215; -1.147
O=Cc1c[nH]cc1NO + hydroxylamine, NO → ON=Cc1c[nH]cc1NO + water, O: -0.476; -0.425
O=C1OC(Cl)CC1C1CC1 + hydrogen, [H][H] → CC(C)C1CC(Cl)OC1=O: -1.654; -1.299
O=C1OC(Cl)CC1C1CC1 → O=C1OC=CC1C1CC1 + hydrogen chloride, Cl: 0.699; 0.236
O=C1CCC([N+](=O)[O-])CC1Cl → O=C1C=CC([N+](=O)[O-])CC1 + hydrogen chloride, Cl: 0.479; 0.005
O=C1CCC([N+](=O)[O-])CC1Cl + methylamine, CN → CN=C1CCC([N+](=O)[O-])CC1Cl + water, O: -0.091; -0.036
O=C(O)CC(=O)C(=O)COc1ccccc1 → CC(=O)C(=O)COc1ccccc1 + carbon dioxide, O=C=O: -0.355; -0.854
O=C(O)CC(=O)C(=O)COc1ccccc1 + hydroxylamine, NO → O=C(O)CC(=NO)C(=O)COc1ccccc1 + water, O: -0.672; -0.589
C#Cc1c[nH]c2cc(C(N)=O)ccc12 + methane, C → C#Cc1c[nH]c2cc(C)ccc12 + formamide, NC=O: 0.407; 0.273
C#Cc1c[nH]c2cc(C(N)=O)ccc12 + nitric acid, O[N+](=O)[O-] → C#Cc1c([N+](=O)[O-])[nH]c2cc(C(N)=O)ccc12 + water, O: -1.146; -1.082
C#CC1CC(=O)OC1=O + chlorine, ClCl → C#CC1C(=O)OC(=O)C1Cl + hydrogen chloride, Cl: -1.001; -0.970
C#CC1CC(=O)OC1=O + methane, C → acetylene, C#C + CC1CC(=O)OC1=O: 0.084; 0.084